## Reaction thermochemistry, calculated (gas phase, 298.15 K, ±0.03 eV)

reaction: type | heat of reaction (eV) | ΔG (eV) | log10 K
- CS(=O)(=O)c1nc([N+](=O)[O-])co1 + 3 hydrogen, [H][H] ⇌ CS(=O)(=O)c1nc(N)co1 + 2 water, O: reduction of the nitro group with hydrogen | -5.081 | -4.942 | 83.5
- CS(=O)(=O)c1nc([N+](=O)[O-])co1 + chlorine, ClCl ⇌ O=[N+]([O-])c1coc(S(=O)(=O)CCl)n1 + hydrogen chloride, Cl: chlorination of a saturated carbon | -0.919 | -0.885 | 15.0
- CS(=O)(=O)c1nc([N+](=O)[O-])co1 + chlorine, ClCl ⇌ CS(=O)(=O)c1nc([N+](=O)[O-])c(Cl)o1 + hydrogen chloride, Cl: chlorination of the aromatic ring | -0.978 | -0.952 | 16.1
- CS(=O)(=O)c1nc([N+](=O)[O-])co1 + nitric acid, O[N+](=O)[O-] ⇌ CS(=O)(=O)c1nc([N+](=O)[O-])c([N+](=O)[O-])o1 + water, O: nitration of the aromatic ring with nitric acid | -0.467 | -0.409 | 6.9
- CC(=O)Oc1ncccc1C + chlorine, ClCl ⇌ Cc1cccnc1OC(=O)CCl + hydrogen chloride, Cl: chlorination of a saturated carbon | -0.990 | -0.945 | 16.0
- CC(=O)Oc1ncccc1C + nitric acid, O[N+](=O)[O-] ⇌ CC(=O)Oc1nc([N+](=O)[O-])ccc1C + water, O: nitration of the aromatic ring with nitric acid | -1.232 | -1.168 | 19.7
- CC(=O)Oc1ncccc1C + water, O ⇌ acetic acid, CC(=O)O + Cc1cccnc1O: hydrolysis of the C(=O)-O bond | -0.294 | -0.337 | 5.7
- CC(=O)Oc1ncccc1C + nitric acid, O[N+](=O)[O-] ⇌ CC(=O)Oc1nccc([N+](=O)[O-])c1C + water, O: nitration of the aromatic ring with nitric acid | -1.091 | -1.019 | 17.2
- COc1ccc(C=CC2CC2)cc1 + bromine, BrBr ⇌ COc1ccc(C(Br)C(Br)C2CC2)cc1: addition of bromine to the C=C bond | -1.119 | -0.580 | 9.8
- COc1ccc(C=CC2CC2)cc1 + hydrogen, [H][H] ⇌ CCCC=Cc1ccc(OC)cc1: opening of the three-membered ring with hydrogen | -1.526 | -1.184 | 20.0
- COc1ccc(C=CC2CC2)cc1 + methane, C ⇌ vinylcyclopropane, C=CC1CC1 + COc1ccc(C)cc1: exchange of groups with methane | 0.372 | 0.255 | -4.3
- COc1ccc(C=CC2CC2)cc1 + methane, C ⇌ C=Cc1ccc(OC)cc1 + methylcyclopropane, CC1CC1: exchange of groups with methane | 0.265 | 0.181 | -3.1
- CC(=O)NC=[N+]=[N-] + methane, C ⇌ ethane, CC + [N-]=[N+]=CNC=O: exchange of groups with methane | 0.408 | 0.386 | -6.5
- CC(=O)NC=[N+]=[N-] + water, O ⇌ CC(=O)NCO + nitrogen, N#N: exchange of diazo nitrogen for water | -2.890 | -2.845 | 48.1
- CC(=O)NC=[N+]=[N-] + chlorine, ClCl ⇌ [N-]=[N+]=CNC(=O)CCl + hydrogen chloride, Cl: chlorination of a saturated carbon | -1.120 | -1.092 | 18.5
- CC(=O)NC=[N+]=[N-] + water, O ⇌ acetic acid, CC(=O)O + [N-]=[N+]=CN: hydrolysis of the C(=O)-N bond | 0.136 | 0.078 | -1.3
- C=CCNC(=O)c1cccc(C2CC2)c1 + hydrogen bromide, Br ⇌ O=C(NCCCBr)c1cccc(C2CC2)c1: addition of hydrogen bromide to the C=C bond | -0.819 | -0.321 | 5.4
- C=CCNC(=O)c1cccc(C2CC2)c1 + water, O ⇌ C=CCN + O=C(O)c1cccc(C2CC2)c1: hydrolysis of the C(=O)-N bond | 0.220 | 0.157 | -2.7
- C=CCNC(=O)c1cccc(C2CC2)c1 + chlorine, ClCl ⇌ C=CCNC(=O)c1cc(Cl)cc(C2CC2)c1 + hydrogen chloride, Cl: chlorination of the aromatic ring | -1.273 | -1.266 | 21.4
- C=CCNC(=O)c1cccc(C2CC2)c1 + methane, C ⇌ ethylene, C=C + CCNC(=O)c1cccc(C2CC2)c1: exchange of groups with methane | 0.190 | 0.133 | -2.2
- C#CCN1CC1 + methane, C ⇌ acetylene, C#C + CCN1CC1: exchange of groups with methane | 0.209 | 0.210 | -3.6
- C#CCN1CC1 + chlorine, ClCl ⇌ C#CCN1CC1Cl + hydrogen chloride, Cl: chlorination of a saturated carbon | -1.283 | -1.270 | 21.5
- C#CCN1CC1 + methane, C ⇌ propyne, C#CC + CN1CC1: exchange of groups with methane | 0.085 | 0.033 | -0.6
- C#CCN1CC1 + chlorine, ClCl ⇌ C#CC(Cl)N1CC1 + hydrogen chloride, Cl: chlorination of a saturated carbon | -1.267 | -1.245 | 21.0
- CC(C)C=CB(O)O + methane, C ⇌ ethane, CC + CCC=CB(O)O: exchange of groups with methane | 0.186 | 0.139 | -2.4
- CC(C)C=CB(O)O + chlorine, ClCl ⇌ CC(C=CB(O)O)CCl + hydrogen chloride, Cl: chlorination of a saturated carbon | -1.236 | -1.218 | 20.6
- CC(C)C=CB(O)O + water, O ⇌ CC(C)CC(O)B(O)O: addition of water to the C=C bond | -0.245 | 0.263 | -4.4
- CC(C)C=CB(O)O + hydrogen bromide, Br ⇌ CC(C)CC(Br)B(O)O: addition of hydrogen bromide to the C=C bond | -0.686 | -0.196 | 3.3